Computed enthalpies of isomers (gas phase, 298.15 K)

**C7H12OS (±0.8 kJ/mol)**

| isomer | enthalpy above the lowest of these (kJ/mol) |
| --- | --- |
| OC[C@H]1C=CCC[C@@H]1S | 0 |
| OC[C@H]1C=CCC[C@H]1S | 0 |

**C9H10O3 (±0.9 kJ/mol)**

| isomer | enthalpy above the lowest of these (kJ/mol) |
| --- | --- |
| O=C(O)[C@H]1CC[C@H]1c1ccco1 | 4 |
| O=C(O)[C@H]1CC[C@@H]1c1ccco1 | 0 |

**C14H19NOS (±3 kJ/mol)**

| isomer | enthalpy above the lowest of these (kJ/mol) |
| --- | --- |
| C=C[C@H](S/C=C/c1ccc(OC)cc1)N(C)C | 40 |
| C=C[C@H](S/C=C/N(C)C)c1ccc(OC)cc1 | 33 |
| C=C[C@@H](C[C@@H](C=C)[S@](C)=O)c1ccc(N)cc1 | 0 |

**C5H4N6OS (±1 kJ/mol)**

| isomer | enthalpy above the lowest of these (kJ/mol) |
| --- | --- |
| C(=N/c1c[nH]nn1)/Oc1csnn1 | 14 |
| C(=N\c1c[nH]nn1)/Oc1csnn1 | 0 |

**C10H13N5O (±1.1 kJ/mol)**

| isomer | enthalpy above the lowest of these (kJ/mol) |
| --- | --- |
| O/N=C\[C@]1(/N=N/c2ccccn2)CCCN1 | 8 |
| O/N=C/[C@]1(/N=N/c2ccccn2)CCCN1 | 0 |

**C10H14N2O (±1 kJ/mol)**

| isomer | enthalpy above the lowest of these (kJ/mol) |
| --- | --- |
| C/N=C(/Cc1ccc(N)cc1)OC | 14 |
| C/N=C(\Cc1ccc(N)cc1)OC | 0 |

**C7H7F4NO (±2 kJ/mol)**

| isomer | enthalpy above the lowest of these (kJ/mol) |
| --- | --- |
| C#CC[C@H](C(=O)NCF)C(F)(F)F | 78 |
| C[C@H](OC(F)(F)F)n1cccc1F | 0 |

**C11H18O3 (±3 kJ/mol)**

| isomer | enthalpy above the lowest of these (kJ/mol) |
| --- | --- |
| C=C[C@H](COC)OC/C=C\CC(C)=O | 145 |
| C=C[C@H](CCO)OC/C=C/CC(C)=O | 97 |
| C=C[C@H](CCO)OC(=O)CC1CCC1 | 29 |
| C=C(CO/C=C/C(=O)OC)C(C)(C)C | 27 |
| C=C[C@H](OC/C=C/CC(=O)O)C(C)C | 11 |
| C=C(CO/C=C\CC(=O)O)C(C)(C)C | 0 |